Enthalpies of isomers of C9H9ClFN, calculated (isolated molecules, 298.15 K, from a machine-learned potential, ±0.2 kcal/mol):

isomer: enthalpy above the lowest of these (kcal/mol)
FC[N@]1C[C@@H]1c1ccc(Cl)cc1: 4.5
FC[N@]1C[C@H]1c1ccc(Cl)cc1: 0.0